Calculated electron affinities of radicals (isolated molecules, 298.15 K, machine-learned potential, ±2 kJ/mol):

{"radical": "CP(C)C1CCCC[N]1", "anion": "CP(C)C1CCCC[N-]1", "electron_affinity_kj_per_mol": 112}